Reaction energies (calculated, isolated molecules, 298.15 K, ±0.03 eV)

reaction                                                                                   type                                             heat of reaction (eV)  ΔG (eV)
CC(=O)NC1CCN(C(C)=O)C1 + C → CC + CC(=O)NC1CCN(C=O)C1                                      exchange of groups with methane                  0.341                  0.328
CC(=O)NC1CCN(C(C)=O)C1 + O → CC(=O)N1CCC(N)C1 + CC(=O)O                                    hydrolysis of the C(=O)-N bond                   0.195                  0.165
COc1c[nH]c2cc(CO)ccc12 + C → CO + COc1c[nH]c2cc(C)ccc12                                    exchange of groups with methane                  0.211                  0.114
COc1c[nH]c2cc(CO)ccc12 + O[N+](=O)[O-] → COc1c[nH]c2cc(CO)c([N+](=O)[O-])cc12 + O          nitration of the aromatic ring with nitric acid  -1.372                 -1.259
C=CCOC(Cl)C=C + BrBr → C=CC(Cl)OCC(Br)CBr                                                  addition of bromine to the C=C bond              -1.237                 -0.723
C=CCOC(Cl)C=C + Br → C=CCOC(Cl)CCBr                                                        addition of hydrogen bromide to the C=C bond     -0.814                 -0.341
CC(C)(C)c1nccc(C(F)(F)F)n1 + O[N+](=O)[O-] → CC(C)(C)c1ncc([N+](=O)[O-])c(C(F)(F)F)n1 + O  nitration of the aromatic ring with nitric acid  -0.803                 -0.739